A distorted molecule: calculated positions (Å), relaxed positions (Å), forces (eV/Å, ±0.009) and work on the way back, half of force times distance (eV); atoms in the order of the SMILES, hydrogens last

O=[N+]([O-])c1ccc([C@@H]2CC[C@@H]2CCl)cc1:

O1: at (0.32, 3.03, -3.98); relaxed (0.32, 3.03, -3.98); force (-0.02, -0.01, 0.00); work (0.00)
N2: at (0.92, 2.98, -2.92); relaxed (0.92, 2.98, -2.92); force (0.08, 0.02, 0.07); work (0.00)
O3: at (1.92, 3.63, -2.65); relaxed (1.92, 3.63, -2.65); force (-0.03, -0.01, -0.02); work (0.00)
C4: at (0.41, 2.07, -1.89); relaxed (0.41, 2.07, -1.89); force (-0.06, -0.17, 0.26); work (0.00)
C5: at (-0.71, 1.31, -2.16); relaxed (-0.71, 1.31, -2.16); force (-0.01, 0.00, -0.03); work (0.00)
C6: at (-1.19, 0.45, -1.18); relaxed (-1.19, 0.45, -1.18); force (0.27, 0.16, 0.11); work (0.00)
C7: at (-0.56, 0.35, 0.06); relaxed (-0.56, 0.35, 0.06); force (1.19, 0.44, 1.05); work (0.00)
C8: at (-1.09, -0.63, 1.07); relaxed (-1.09, -0.63, 1.07); force (-0.14, -0.03, -0.07); work (0.00)
C9: at (-0.65, -0.42, 2.53); relaxed (-0.65, -0.42, 2.53); force (-0.01, -0.02, 0.01); work (0.00)
C10: at (0.46, -1.48, 2.34); relaxed (0.46, -1.48, 2.34); force (-0.01, 0.01, -0.04); work (0.00)
C11: at (-0.33, -2.00, 1.11); relaxed (-0.33, -2.00, 1.11); force (-0.01, -0.03, 0.03); work (0.00)
C12: at (0.46, -2.46, -0.08); relaxed (0.46, -2.46, -0.08); force (0.01, 0.03, 0.00); work (0.00)
Cl13: at (-0.62, -3.00, -1.39); relaxed (-0.62, -3.00, -1.39); force (0.00, -0.01, -0.01); work (0.00)
C14: at (0.61, 1.13, 0.38); relaxed (0.57, 1.14, 0.30); force (-3.20, 0.38, -6.21); work (0.31)
C15: at (1.06, 2.00, -0.67); relaxed (1.06, 2.00, -0.67); force (0.11, -0.67, 1.55); work (0.00)
H16: at (-1.19, 1.39, -3.13); relaxed (-1.19, 1.39, -3.13); force (0.00, 0.00, 0.00); work (0.00)
H17: at (-2.06, -0.16, -1.39); relaxed (-2.06, -0.16, -1.39); force (0.02, -0.01, 0.05); work (0.00)
H18: at (-2.17, -0.73, 0.91); relaxed (-2.17, -0.73, 0.91); force (-0.01, -0.03, 0.02); work (0.00)
H19: at (-1.41, -0.77, 3.22); relaxed (-1.41, -0.77, 3.22); force (0.01, 0.00, 0.00); work (0.00)
H20: at (-0.34, 0.58, 2.82); relaxed (-0.34, 0.58, 2.82); force (0.00, 0.01, 0.00); work (0.00)
H21: at (0.63, -2.19, 3.15); relaxed (0.63, -2.19, 3.15); force (0.00, -0.01, 0.01); work (0.00)
H22: at (1.41, -1.04, 2.04); relaxed (1.41, -1.04, 2.04); force (0.00, -0.01, 0.00); work (0.00)
H23: at (-1.03, -2.78, 1.41); relaxed (-1.03, -2.78, 1.41); force (0.01, 0.01, 0.00); work (0.00)
H24: at (1.10, -3.31, 0.18); relaxed (1.10, -3.31, 0.18); force (0.00, -0.01, 0.00); work (0.00)
H25: at (1.08, -1.66, -0.49); relaxed (1.08, -1.66, -0.49); force (-0.01, -0.02, 0.00); work (0.00)
H26: at (1.07, 1.09, 1.26); relaxed (1.07, 1.09, 1.26); force (1.77, -0.14, 3.34); work (0.00)
H27: at (1.93, 2.61, -0.49); relaxed (1.93, 2.61, -0.49); force (0.04, 0.09, -0.13); work (0.00)

Sum of the work: 0.31 eV. Energy above the relaxed shape: 0.29 eV